Computed vibrations (isolated molecules, harmonic)

FC(F)(F)O[C@@H]1NC[C@@H]1/C=C/c1ccnc2c1C[C@H]1CCN[C@@H]1S2, C16H18F3N3OS:

Vibrational wavenumbers, cm⁻¹: 12, 25, 29, 46, 52, 59, 80, 91, 108, 128, 152, 182, 203, 230, 235, 262, 292, 310, 323, 343, 358, 382, 421, 433, 442, 468, 506, 514, 525, 576, 608, 626, 637, 649, 676, 689, 701, 713, 766, 770, 814, 838, 841, 862, 872, 888, 905, 917, 925, 940, 945, 961, 984, 985, 994, 1006, 1021, 1042, 1056, 1086, 1096, 1107, 1120, 1128, 1154, 1156, 1174, 1187, 1190, 1194, 1209, 1213, 1222, 1241, 1255, 1257, 1270, 1280, 1286, 1292, 1308, 1318, 1323, 1330, 1334, 1354, 1355, 1372, 1384, 1401, 1404, 1414, 1426, 1464, 1483, 1487, 1499, 1520, 1531, 1592, 1615, 1707, 3000, 3009, 3028, 3042, 3049, 3054, 3067, 3072, 3102, 3106, 3113, 3124, 3150, 3162, 3176, 3204, 3490, 3560
Zero-point energy: 871.3 kJ/mol
Entropy at 298.15 K (vibrations below 60 cm^-1 counted as 60): 638.6 J/(mol K)
Rotational constants (GHz): 0.493, 0.080, 0.073

FC(F)(F)O[C@@H]1NC[C@@H]1/C=C\c1ccnc2c1C[C@@H]1CCN[C@H]1S2, C16H18F3N3OS:

Vibrational wavenumbers, cm⁻¹: 14, 20, 35, 40, 51, 56, 86, 89, 107, 123, 177, 188, 199, 217, 248, 276, 289, 318, 329, 351, 385, 390, 436, 453, 457, 462, 497, 518, 526, 586, 604, 617, 632, 653, 657, 684, 696, 713, 752, 768, 785, 811, 819, 841, 861, 864, 886, 912, 938, 939, 944, 962, 965, 984, 1006, 1011, 1021, 1039, 1071, 1086, 1094, 1104, 1117, 1120, 1148, 1153, 1172, 1184, 1185, 1190, 1208, 1220, 1233, 1244, 1253, 1256, 1262, 1277, 1284, 1297, 1307, 1315, 1324, 1327, 1334, 1354, 1355, 1373, 1377, 1405, 1410, 1429, 1441, 1464, 1485, 1489, 1499, 1521, 1526, 1590, 1614, 1695, 3002, 3010, 3028, 3040, 3050, 3068, 3074, 3101, 3103, 3110, 3122, 3124, 3149, 3170, 3175, 3202, 3493, 3569
Zero-point energy: 871.3 kJ/mol
Entropy at 298.15 K (vibrations below 60 cm^-1 counted as 60): 634.7 J/(mol K)
Rotational constants (GHz): 0.509, 0.092, 0.087

CSc1[nH]ccc1S(C)(=O)=O, C6H9NO2S2:

Vibrational wavenumbers, cm⁻¹: 52, 96, 122, 135, 147, 170, 228, 253, 276, 300, 332, 380, 432, 499, 532, 572, 579, 649, 681, 716, 750, 786, 886, 911, 972, 981, 989, 1004, 1023, 1084, 1144, 1179, 1220, 1272, 1350, 1351, 1371, 1421, 1449, 1459, 1466, 1471, 1475, 1498, 1562, 3056, 3057, 3152, 3163, 3174, 3175, 3266, 3283, 3660
Zero-point energy: 396.0 kJ/mol
Entropy at 298.15 K (vibrations below 60 cm^-1 counted as 60): 444.0 J/(mol K)
Rotational constants (GHz): 1.137, 0.816, 0.570

C#CCC(=C)C=C, C7H8:

Vibrational wavenumbers, cm⁻¹: 79, 149, 157, 253, 332, 388, 392, 512, 546, 632, 644, 654, 781, 837, 922, 927, 941, 968, 994, 1019, 1068, 1246, 1276, 1323, 1386, 1428, 1466, 1480, 1648, 1693, 2181, 3034, 3068, 3154, 3156, 3164, 3248, 3251, 3465
Zero-point energy: 322.2 kJ/mol
Entropy at 298.15 K (vibrations below 60 cm^-1 counted as 60): 355.2 J/(mol K)
Rotational constants (GHz): 6.211, 1.584, 1.272